Bond dissociation enthalpy by substituent (calculated, gas phase, 298.15 K, ±0.5 kcal/mol)

substituent: molecule | product | bond dissociation enthalpy (kcal/mol)
dimethylamino: CN(C)COC(=O)C(N)Cl | CN(C)COC(=O)C([NH])Cl + [H] | 106.1
H: COC(=O)C(N)Cl | COC(=O)C([NH])Cl + [H] | 106.3
benzyl: NC(Cl)C(=O)OCCc1ccccc1 | [NH]C(Cl)C(=O)OCCc1ccccc1 + [H] | 106.3
carboxy: NC(Cl)C(=O)OCC(=O)O | [NH]C(Cl)C(=O)OCC(=O)O + [H] | 106.3
tert-butyl: CC(C)(C)COC(=O)C(N)Cl | CC(C)(C)COC(=O)C([NH])Cl + [H] | 106.4
ethynyl: C#CCOC(=O)C(N)Cl | C#CCOC(=O)C([NH])Cl + [H] | 106.4
trifluoromethyl: NC(Cl)C(=O)OCC(F)(F)F | [NH]C(Cl)C(=O)OCC(F)(F)F + [H] | 106.8
methylsulfonyl: CS(=O)(=O)COC(=O)C(N)Cl | CS(=O)(=O)COC(=O)C([NH])Cl + [H] | 107.2

aminomethyl: NCc1ccc2c(C=O)c[nH]c2c1 | NCc1ccc2c(C=O)[c][nH]c2c1 + [H] | 119.3
isopropyl: CC(C)c1ccc2c(C=O)c[nH]c2c1 | CC(C)c1ccc2c(C=O)[c][nH]c2c1 + [H] | 119.4
carbamoyl: NC(=O)c1ccc2c(C=O)c[nH]c2c1 | NC(=O)c1ccc2c(C=O)[c][nH]c2c1 + [H] | 119.5
carboxy: O=Cc1c[nH]c2cc(C(=O)O)ccc12 | O=Cc1[c][nH]c2cc(C(=O)O)ccc12 + [H] | 119.5
bromo: O=Cc1c[nH]c2cc(Br)ccc12 | O=Cc1[c][nH]c2cc(Br)ccc12 + [H] | 119.7
methylsulfonyl: CS(=O)(=O)c1ccc2c(C=O)c[nH]c2c1 | CS(=O)(=O)c1ccc2c(C=O)[c][nH]c2c1 + [H] | 119.7
trifluoromethyl: O=Cc1c[nH]c2cc(C(F)(F)F)ccc12 | O=Cc1[c][nH]c2cc(C(F)(F)F)ccc12 + [H] | 119.7
fluoro: O=Cc1c[nH]c2cc(F)ccc12 | O=Cc1[c][nH]c2cc(F)ccc12 + [H] | 119.7

isopropyl: CC(C)c1cncc(C(=O)O)c1 | CC(C)c1[c]ncc(C(=O)O)c1 + [H] | 106.7
ethyl: CCc1cncc(C(=O)O)c1 | CCc1[c]ncc(C(=O)O)c1 + [H] | 107.0
cyclopropyl: O=C(O)c1cncc(C2CC2)c1 | O=C(O)c1cn[c]c(C2CC2)c1 + [H] | 107.3
trifluoromethyl: O=C(O)c1cncc(C(F)(F)F)c1 | O=C(O)c1cn[c]c(C(F)(F)F)c1 + [H] | 108.3
methoxycarbonyl: COC(=O)c1cncc(C(=O)O)c1 | COC(=O)c1[c]ncc(C(=O)O)c1 + [H] | 108.6
bromo: O=C(O)c1cncc(Br)c1 | O=C(O)c1cn[c]c(Br)c1 + [H] | 108.8
chloro: O=C(O)c1cncc(Cl)c1 | O=C(O)c1cn[c]c(Cl)c1 + [H] | 108.8
nitro: O=C(O)c1cncc([N+](=O)[O-])c1 | O=C(O)c1cn[c]c([N+](=O)[O-])c1 + [H] | 109.7